Geometry (calculated, isolated molecules, Å, at the energy minimum)

18
C6H10N2
C -0.086 -0.436 -0.637
N -1.783 -0.048 0.569
C 2.047 -1.732 -0.869
H 1.003 1.438 -0.056
C -1.348 2.124 1.713
H 0.246 -1.967 -2.038
H 1.133 -0.488 -2.371
C 0.818 -1.165 -1.575
H -0.616 2.923 1.640
H 2.613 -0.939 -0.380
C 0.144 0.796 0.022
H 1.752 -2.451 -0.107
H -1.378 1.788 2.749
N -1.265 -0.945 -0.298
H 2.708 -2.231 -1.576
C -0.976 1.015 0.792
H -2.324 2.536 1.463
H -2.690 -0.218 0.959

Structure: CCc1cc(C)[nH]n1

23
C6H13NO2S
H 2.321 -1.044 -1.462
O 0.783 -2.026 -0.617
N -0.477 1.072 0.331
C 0.538 0.124 -1.760
C -1.890 -1.239 1.786
H -2.511 1.332 0.506
H 1.502 1.003 2.016
H -2.464 -0.553 2.404
H -2.165 -2.262 2.028
H 2.949 1.852 1.401
O 1.758 1.114 -0.036
H 1.184 -1.728 -2.631
C -1.817 0.760 -0.106
H -0.826 -1.095 1.954
C 1.267 -1.216 -1.668
S -2.284 -0.990 0.046
C 0.510 0.805 -0.423
H -0.475 -0.031 -2.124
H -2.009 1.010 -1.152
C 1.886 1.687 1.263
H -0.181 -1.964 -0.606
H 1.062 0.764 -2.472
H 1.337 2.623 1.325

Structure: CO/C(CCO)=N/CSC

23
C6H13NO2S
H 0.313 -0.032 2.510
H 2.416 -2.361 -0.339
N 0.078 0.683 0.520
C 0.637 0.968 -2.162
C -2.975 1.078 1.280
H -2.936 1.991 1.869
C -0.360 0.569 1.899
H 0.780 -2.997 -0.646
C 1.095 -0.291 -1.440
H 0.969 0.922 -3.198
H -0.456 1.007 -2.155
H -0.429 1.569 2.320
C 0.649 -0.325 -0.006
C 1.449 -2.585 0.107
H -4.000 0.718 1.247
H 0.846 2.159 -0.705
S -1.982 -0.216 2.046
H -2.629 1.273 0.268
O 1.188 2.139 -1.608
H 2.185 -0.356 -1.476
O 0.880 -1.438 0.728
H 0.703 -1.167 -1.962
H 1.579 -3.309 0.904

Structure: CO/C(CCO)=N\CSC

25
C10H11NO3
H -0.559 -0.965 5.565
H 1.616 1.886 -1.597
C -0.644 -0.973 4.484
C 1.388 1.414 0.899
H 0.633 -0.433 -4.897
C 0.629 0.727 -0.063
O -0.539 -0.322 -2.413
C 1.253 1.158 2.247
H -0.630 0.773 -4.944
H -0.388 -1.962 4.104
C -0.281 -0.236 0.386
H -0.885 -0.782 -0.318
C 0.340 0.192 2.678
C -0.424 -0.502 1.743
N 0.422 0.695 -2.580
H -0.920 -0.826 -5.688
C -0.445 -0.295 -4.871
O -1.840 -1.695 -3.512
O 0.269 0.005 4.016
C -1.009 -0.837 -3.594
H -1.135 -1.252 2.053
H 1.838 1.688 2.984
H 2.097 2.164 0.573
H -1.667 -0.724 4.197
C 0.881 1.101 -1.453

Structure: COc1ccc(/C=N\OC(C)=O)cc1

18
C5H6ClN3O2S
C -0.691 0.023 -0.790
C -0.753 -0.196 -3.110
O -0.248 1.138 -0.904
N 1.818 -0.565 1.087
H -2.066 -0.774 0.617
S 3.322 -0.036 1.346
H -0.899 1.160 1.703
H -0.546 -1.648 0.524
N 1.615 1.363 2.312
O -0.994 -0.773 -1.820
C 1.024 0.306 1.674
H -0.989 -0.976 -3.824
H 0.287 0.107 -3.198
N 2.902 1.309 2.217
H -1.392 0.670 -3.260
C -0.462 0.167 1.683
Cl -0.941 -0.624 3.221
C -0.987 -0.653 0.523

Structure: COC(=O)C[C@@H](Cl)c1nnsn1

40
C14H18BNO4S2
B 0.739 0.799 1.654
H 0.687 0.384 3.589
H -0.648 -1.122 -0.876
C -1.487 1.216 0.416
C -0.273 -0.895 0.127
C 2.477 -4.775 0.488
C 0.042 -3.683 -0.055
O 1.008 -1.504 0.320
H -0.639 3.222 0.569
O 1.947 1.431 1.614
H 0.031 3.652 -1.954
C -0.819 3.015 -2.205
C -2.308 4.616 -1.151
C -0.078 0.606 0.300
H -0.945 -3.322 -0.292
H 3.436 -5.238 0.686
C 0.718 1.155 -0.891
H -0.363 -6.770 -0.352
S -0.212 1.331 -2.434
H -2.132 0.753 -0.336
O -0.724 -5.877 -0.382
H 2.410 1.484 2.452
H 3.437 -1.350 0.330
H -2.796 2.618 -1.490
O 0.160 0.317 2.792
H 1.149 2.129 -0.664
H -1.891 0.933 1.389
C 0.300 -5.055 -0.070
H -2.834 6.821 -1.130
H 1.553 0.489 -1.106
C -1.569 2.738 0.258
C -1.929 3.199 -1.165
H -1.187 3.330 -3.181
S 3.723 -2.421 1.079
C 2.354 -3.402 0.559
H -2.345 3.121 0.920
C 1.092 -2.844 0.271
N 1.468 -5.608 0.189
C -2.581 5.790 -1.139
H -0.969 -1.284 0.873

Structure: C#C[C@@H]1CC[C@](COc2cc(O)ncc2S)(B(O)O)CSC1